**Acidities (computed, gas phase, 298.15 K, ±0.5 kcal/mol)**

CSN1CCC(C(=O)O)CC1

ion formed,atom,deprotonation enthalpy (kcal/mol)
CSN1CCC(C(=O)[O-])CC1,O,341.3
CSN1CC[C-](C(=O)O)CC1,C,363.5

CSN1CCC(C(C)=O)CC1

ion formed,atom,deprotonation enthalpy (kcal/mol)
[CH2-]C(=O)C1CCN(SC)CC1,C,362.5
CSN1CC[C-](C(C)=O)CC1,C,363.0

CSN1CCC(C=O)CC1

ion formed,atom,deprotonation enthalpy (kcal/mol)
CSN1CC[C-](C=O)CC1,C,358.2

CSN1CCC(CN)CC1

ion formed,atom,deprotonation enthalpy (kcal/mol)
CSN1CCC(C[NH-])CC1,N,392.1